**Enthalpies of isomers (computed, gas phase, 298.15 K)**

**C9H15NO4 (±0.2 kcal/mol)**

isomer: enthalpy above the lowest of these (kcal/mol)
COC(=O)[C@H]1CCC[C@@H](OC(C)=O)N1: 0.0
COC(=O)[C@H]1CCC[C@H](OC(C)=O)N1: 3.5

**C11H23N5O3S2Si (±0.3 kcal/mol)**

C[C@H]1CSC[C@H]1[C@@](O)([C@](O)(NO)Nc1nnns1)[Si](C)(C)C: 2.2
C[C@H]1CSC[C@@H]1[C@](O)([C@@](O)(NO)Nc1nnns1)[Si](C)(C)C: 0.0
C[C@H]1CSC[C@H]1[C@](O)([C@@](O)(NO)Nc1nnns1)[Si](C)(C)C: 1.0
C[C@H]1CSC[C@H]1[C@@](O)([C@@](O)(NO)Nc1nnns1)[Si](C)(C)C: 1.4

**C12H14O3 (±0.2 kcal/mol)**

COc1ccc([C@H]2COC(=O)[C@@H]2C)cc1: 0.0
COc1ccc([C@H]2COC(=O)[C@H]2C)cc1: 0.9

**C6H12N2O2 (±0.5 kcal/mol)**

N[C@H]1CCC[C@H]([N+](=O)[O-])C1: 44.8
CC(=O)NN1CC[C@H](O)C1: 7.9
CC(=O)N[C@H]1O[C@H]1N(C)C: 16.2
CC(=O)N[C@H]1CCN(O)C1: 19.1
CN(/C=C\N)CCC(=O)O: 0.0

**C13H24FNO3S2 (±0.3 kcal/mol)**

CC(C)(C)CS(=O)(=O)CC[C@]1(F)CS[C@@H]2COCN[C@H]21: 0.8
CC(C)(C)CS(=O)(=O)CC[C@]1(F)CS[C@H]2COCN[C@@H]21: 2.5
CC(C)(C)CS(=O)(=O)CC[C@]1(F)CS[C@H]2COCN[C@H]21: 2.5
CC(C)(C)CS(=O)(=O)CC[C@]1(F)CS[C@@H]2COCN[C@@H]21: 0.0

**C10H13NO3 (±0.2 kcal/mol)**

CO[C@](/C=N/O)(CO)c1ccccc1: 0.0
CO[C@](/C=N\O)(CO)c1ccccc1: 1.8

**C6H16N2O2Si (±0.5 kcal/mol)**

C[Si](C)(C)[C@H](N)C(=O)NCO: 24.1
C[Si](C)(C)NC(=O)NCCO: 0.0
C[Si](C)(CNO)[C@H]1CNCO1: 93.7
C[Si](C)(C)N[C@H](CN)C(=O)O: 7.7
C[Si](C)(C)[C@H]1CO[C@H](NO)N1: 81.1
C[Si](C)(C)[C@H](NCN)C(=O)O: 26.9
C[Si](C)(C)[C@H](CN)C[N+](=O)[O-]: 95.7
CN(C)N(C(=O)O)[Si](C)(C)C: 27.5

**C8H13N (±0.19 kcal/mol)**

C=C(/C=C/N)C1CCC1: 0.0
C=C(/C=C\N)C1CCC1: 0.8